**Vibrations, calculated (isolated molecules, harmonic)**

**CC[C@H]1CC[C@H](Br)[C@@H](CCCC2CC2)C[C@@H]1S(C)(=O)=O, C16H29BrO2S**

Frequencies (harmonic, cm-1): 16, 20, 42, 59, 62, 66, 88, 93, 107, 129, 158, 178, 182, 205, 213, 229, 235, 252, 268, 278, 298, 330, 344, 357, 360, 371, 396, 438, 448, 487, 504, 521, 534, 562, 616, 706, 730, 739, 751, 776, 797, 803, 827, 841, 864, 872, 895, 902, 938, 946, 955, 962, 967, 982, 990, 1008, 1039, 1042, 1052, 1065, 1071, 1078, 1092, 1098, 1104, 1123, 1138, 1146, 1158, 1171, 1193, 1203, 1219, 1226, 1227, 1242, 1249, 1252, 1264, 1274, 1298, 1304, 1319, 1331, 1349, 1353, 1358, 1359, 1365, 1367, 1381, 1386, 1395, 1402, 1408, 1413, 1416, 1421, 1432, 1461, 1465, 1472, 1478, 1487, 1490, 1493, 1500, 1506, 1508, 1511, 1519, 1522, 3012, 3016, 3017, 3022, 3028, 3034, 3036, 3037, 3040, 3050, 3056, 3057, 3060, 3063, 3080, 3081, 3086, 3091, 3098, 3110, 3118, 3119, 3138, 3143, 3146, 3166, 3177, 3225, 3239
Zero-point energy: 272.2 kcal/mol
Entropy at 298.15 K (vibrations below 60 cm^-1 counted as 60): 659.4 J/(mol K)
Rotational constants (GHz): 0.218, 0.191, 0.134

**O=C(Oc1nnsn1)n1ncc2c1CCCCCC2, C11H13N5O2S**

Frequencies (harmonic, cm-1): 18, 30, 46, 54, 81, 102, 130, 192, 197, 212, 253, 278, 319, 327, 356, 392, 423, 456, 467, 512, 533, 557, 614, 629, 650, 691, 714, 721, 739, 758, 766, 797, 841, 855, 884, 886, 894, 902, 904, 955, 988, 1013, 1025, 1055, 1064, 1097, 1125, 1150, 1163, 1175, 1199, 1220, 1238, 1247, 1274, 1289, 1313, 1325, 1353, 1358, 1374, 1375, 1377, 1395, 1398, 1422, 1434, 1481, 1489, 1490, 1494, 1502, 1508, 1509, 1531, 1649, 1825, 3018, 3027, 3031, 3037, 3044, 3045, 3065, 3073, 3080, 3083, 3093, 3143, 3238
Zero-point energy: 155.9 kcal/mol
Entropy at 298.15 K (vibrations below 60 cm^-1 counted as 60): 538.5 J/(mol K)
Rotational constants (GHz): 0.952, 0.162, 0.151

**C=C[C@H](CF)S/C=C\CCl, C7H10ClFS**

Frequencies (harmonic, cm-1): 26, 28, 66, 81, 126, 162, 208, 217, 271, 276, 334, 409, 473, 517, 549, 648, 676, 766, 784, 825, 873, 937, 945, 964, 1017, 1023, 1048, 1058, 1073, 1178, 1181, 1217, 1254, 1272, 1290, 1332, 1362, 1378, 1419, 1461, 1494, 1519, 1648, 1688, 3057, 3066, 3093, 3127, 3157, 3158, 3167, 3169, 3189, 3250
Zero-point energy: 97.9 kcal/mol
Entropy at 298.15 K (vibrations below 60 cm^-1 counted as 60): 456.8 J/(mol K)
Rotational constants (GHz): 2.216, 0.389, 0.376

**C#C[C@](O)(Cc1ccc(F)cc1)OC, C11H11FO2**

Frequencies (harmonic, cm-1): 39, 58, 66, 96, 135, 157, 190, 204, 241, 310, 360, 372, 400, 408, 427, 430, 498, 509, 550, 572, 641, 651, 665, 670, 725, 766, 788, 834, 853, 862, 902, 962, 981, 1036, 1037, 1055, 1102, 1116, 1178, 1188, 1189, 1222, 1232, 1250, 1266, 1319, 1324, 1346, 1412, 1449, 1476, 1481, 1499, 1523, 1552, 1642, 1659, 2177, 3038, 3074, 3114, 3130, 3156, 3181, 3200, 3216, 3218, 3461, 3766
Zero-point energy: 122.4 kcal/mol
Entropy at 298.15 K (vibrations below 60 cm^-1 counted as 60): 481.7 J/(mol K)
Rotational constants (GHz): 1.718, 0.353, 0.328

**C#CCC/C(O)=C/O, C6H8O2**

Frequencies (harmonic, cm-1): 48, 117, 153, 203, 267, 335, 357, 378, 400, 494, 534, 580, 641, 648, 664, 826, 834, 861, 943, 1006, 1044, 1143, 1207, 1227, 1242, 1308, 1340, 1358, 1394, 1428, 1477, 1482, 1772, 2168, 3037, 3052, 3097, 3104, 3244, 3458, 3764, 3783
Zero-point energy: 80.7 kcal/mol
Entropy at 298.15 K (vibrations below 60 cm^-1 counted as 60): 380.5 J/(mol K)
Rotational constants (GHz): 4.291, 1.172, 0.990